Computed torsional profiles (isolated molecules, the rest relaxed at each angle, atoms numbered as in the SMILES, hydrogens last, ±0.1 kcal/mol):

**CO/C=C/c1ccc(C)cc1**

C3-C4-C5-C6 angle (degrees)	torsional energy (kcal/mol)
0	0.1
30	0.0
60	1.4
90	2.8
120	1.4
150	0.1
180	0.1
210	0.1
240	1.4
270	2.8
300	1.4
330	0.0

**C=C[C@@](C)(O)C#N**

C1-C2-C3-C4 angle (degrees)	torsional energy (kcal/mol)
0	1.1
30	1.3
60	1.7
90	0.5
120	0.0
150	1.3
180	2.7
210	1.3
240	0.2
270	1.2
300	3.0
330	2.5

**C[C@@H](F)c1ccc(C(F)(F)F)cc1**

C1-C2-C4-C5 angle (degrees)	torsional energy (kcal/mol)
0	1.3
30	1.0
60	0.3
90	0.0
120	0.5
150	1.4
180	1.3
210	1.0
240	0.3
270	0.0
300	0.5
330	1.4

**CS(=O)(=O)C1=CC(=O)C=CC1=O**

C1-S2-C5-C6 angle (degrees)	torsional energy (kcal/mol)
0	4.9
30	6.4
60	7.4
90	2.9
120	0.0
150	1.3
180	3.7
210	1.3
240	0.0
270	2.9
300	7.4
330	6.4